Calculated bond strengths (gas phase, 298.15 K, some bonds left out, machine-learned potential, ±2 kJ/mol)

**c1ccc(-c2c[nH]c(C3CC3)n2)cc1**

bond: radicals formed; bond dissociation enthalpy (kJ/mol)
N-H: C1=C(c2ccccc2)N=C(C2CC2)[N]1 + hydrogen atom, [H]; 360
C-H: c1ccc(-c2c[nH]c([C]3CC3)n2)cc1 + hydrogen atom, [H]; 417
C-H: [CH]1CC1c1nc(-c2ccccc2)c[nH]1 + hydrogen atom, [H]; 455
C-H: [c]1ccccc1-c1c[nH]c(C2CC2)n1 + hydrogen atom, [H]; 469
C-H: [c]1cccc(-c2c[nH]c(C3CC3)n2)c1 + hydrogen atom, [H]; 470
C-H: [c]1ccc(-c2c[nH]c(C3CC3)n2)cc1 + hydrogen atom, [H]; 472
C-H: [c]1[nH]c(C2CC2)nc1-c1ccccc1 + hydrogen atom, [H]; 501
C-C: [c]1nc(-c2ccccc2)c[nH]1 + [CH]1CC1; 501
C-C: phenyl radical, [c]1ccccc1 + [c]1c[nH]c(C2CC2)n1; 522

**CNC(=O)c1cccc(CN)c1**

C-N: [CH2]c1cccc(C(=O)NC)c1 + amino radical, [NH2]; 309
C-H: CNC(=O)c1cccc([CH]N)c1 + hydrogen atom, [H]; 338
C-H: [CH2]NC(=O)c1cccc(CN)c1 + hydrogen atom, [H]; 390
C-N: methyl radical, [CH3] + [NH]C(=O)c1cccc(CN)c1; 391
C-C: CNC(=O)c1c[c]ccc1 + [CH2]N; 401
C-N: C[NH] + NCc1cccc([C]=O)c1; 402
N-H: CNC(=O)c1cccc(C[NH])c1 + hydrogen atom, [H]; 419
C-C: CN[C]=O + NCc1c[c]ccc1; 425
N-H: C[N]C(=O)c1cccc(CN)c1 + hydrogen atom, [H]; 444
C-H: CNC(=O)c1[c]ccc(CN)c1 + hydrogen atom, [H]; 465
C-H: CNC(=O)c1[c]c(CN)ccc1 + hydrogen atom, [H]; 465
C-H: CNC(=O)c1c[c]cc(CN)c1 + hydrogen atom, [H]; 471
C-H: CNC(=O)c1cc[c]c(CN)c1 + hydrogen atom, [H]; 472

**[O-][O+]=Cc1ccccc1**

C-H: [O-][O+]=[C]c1ccccc1 + hydrogen atom, [H]; 456
C-H: [O-][O+]=Cc1cc[c]cc1 + hydrogen atom, [H]; 472
C-H: [O-][O+]=Cc1[c]cccc1 + hydrogen atom, [H]; 473
C-H: [O-][O+]=Cc1c[c]ccc1 + hydrogen atom, [H]; 474

**Sc1cnccc1C1CC1**

S-H: [S]c1cnccc1C1CC1 + hydrogen atom, [H]; 336
C-S: sulfanyl radical, [SH] + [c]1cnccc1C1CC1; 366
C-H: Sc1cnccc1[C]1CC1 + hydrogen atom, [H]; 411
C-H: Sc1[c]nccc1C1CC1 + hydrogen atom, [H]; 448
C-H: Sc1cn[c]cc1C1CC1 + hydrogen atom, [H]; 452
C-H: Sc1cnccc1C1[CH]C1 + hydrogen atom, [H]; 456
C-H: Sc1cnc[c]c1C1CC1 + hydrogen atom, [H]; 472
C-C: Sc1[c]ccnc1 + [CH]1CC1; 475